Reaction enthalpies from bond strengths, computed (isolated molecules, 298.15 K, bond dissociation enthalpies in kJ/mol, ±2 kJ/mol):

dihydroxyboryloxirane (OB(O)C1CO1) + methane (C) → CB(O)O + ethylene oxide (C1CO1)
Broken: B-C in dihydroxyboryloxirane (OB(O)C1CO1) 458, C-H in methane (C) 438
Formed: B-C in CB(O)O 441, C-H in ethylene oxide (C1CO1) 435
ΔH = 896 - 876 = 20 kJ/mol

(4-pyridyl)oxirane (c1cc(C2CO2)ccn1) + hydrogen peroxide (OO) → Oc1ccncc1 + hydroxyoxirane (OC1CO1)
Broken: C-C in (4-pyridyl)oxirane (c1cc(C2CO2)ccn1) 457, O-O in hydrogen peroxide (OO) 210
Formed: C-O in Oc1ccncc1 470, C-O in hydroxyoxirane (OC1CO1) 442
ΔH = 667 - 912 = -245 kJ/mol